Conformers, calculated (gas phase, atoms numbered as in the SMILES, hydrogens last, from a machine-learned potential, ±0.4 kJ/mol)

CS[C@H](CC(F)F)c1ncno1:

conformer: shape, energy above the lowest (kJ/mol)
- 1: C1-S2-C3-C4 58°; S2-C3-C4-C5 173°; C3-C4-C5-F6 -176°; S2-C3-C8-N9 97°, 0.0
- 2: C1-S2-C3-C4 -163°; S2-C3-C4-C5 176°; C3-C4-C5-F6 -58°; S2-C3-C8-N9 100°, 0.1
- 3: C1-S2-C3-C4 57°; S2-C3-C4-C5 60°; C3-C4-C5-F6 177°; S2-C3-C8-N9 92°, 0.2
- 4: C1-S2-C3-C4 -160°; S2-C3-C4-C5 68°; C3-C4-C5-F6 59°; S2-C3-C8-N9 101°, 0.8
- 5: C1-S2-C3-C4 -163°; S2-C3-C4-C5 68°; C3-C4-C5-F6 176°; S2-C3-C8-N9 -89°, 1.0

O=C(c1nnno1)n1cnnn1:

- 1: O1-C2-C3-N4 179°; O1-C2-N8-C9 -180°, 0.0
- 2: O1-C2-C3-N4 -176°; O1-C2-N8-C9 2°, 3.8
- 3: O1-C2-C3-N4 -33°; O1-C2-N8-C9 170°, 13.1